Computed conformers (isolated molecules, atoms numbered as in the SMILES, hydrogens last, ±0.4 kJ/mol)

**NCOC[SiH3]**

conformer: shape, energy above the lowest (kJ/mol)
1: H6-N1-C2-O3 68°; N1-C2-O3-C4 -69°; C2-O3-C4-Si5 -176°, 0.0
2: H6-N1-C2-O3 85°; N1-C2-O3-C4 67°; C2-O3-C4-Si5 -176°, 6.6
3: H6-N1-C2-O3 58°; N1-C2-O3-C4 -179°; C2-O3-C4-Si5 -84°, 6.7
4: H6-N1-C2-O3 -67°; N1-C2-O3-C4 77°; C2-O3-C4-Si5 94°, 8.0
5: H6-N1-C2-O3 159°; N1-C2-O3-C4 -68°; C2-O3-C4-Si5 -88°, 12.6

**c1ccc(COc2ccc3c(c2)CCC3)cc1**

1: C3-C4-C5-O6 156°; C4-C5-O6-C7 -73°; C5-O6-C7-C8 -177°, 0.0
2: C3-C4-C5-O6 157°; C4-C5-O6-C7 -75°; C5-O6-C7-C8 4°, 0.5
3: C3-C4-C5-O6 -156°; C4-C5-O6-C7 75°; C5-O6-C7-C8 -4°, 0.5
4: C3-C4-C5-O6 -57°; C4-C5-O6-C7 178°; C5-O6-C7-C8 -179°, 2.7
5: C3-C4-C5-O6 -145°; C4-C5-O6-C7 -175°; C5-O6-C7-C8 -5°, 2.8

**C=CCCCCCBr**

1: C1-C2-C3-C4 -117°; C2-C3-C4-C5 -179°; C3-C4-C5-C6 -178°; C4-C5-C6-C7 179°; C5-C6-C7-Br8 67°, 0.0
2: C1-C2-C3-C4 118°; C2-C3-C4-C5 179°; C3-C4-C5-C6 -180°; C4-C5-C6-C7 -179°; C5-C6-C7-Br8 180°, 0.5
3: C1-C2-C3-C4 -117°; C2-C3-C4-C5 -178°; C3-C4-C5-C6 176°; C4-C5-C6-C7 58°; C5-C6-C7-Br8 60°, 0.5
4: C1-C2-C3-C4 120°; C2-C3-C4-C5 -65°; C3-C4-C5-C6 176°; C4-C5-C6-C7 57°; C5-C6-C7-Br8 60°, 0.6
5: C1-C2-C3-C4 -121°; C2-C3-C4-C5 59°; C3-C4-C5-C6 57°; C4-C5-C6-C7 55°; C5-C6-C7-Br8 61°, 0.7

**C[C@H]1C=CCC[C@H]1O**

1: C6-C7-O8-H20 71°, 0.0
2: C6-C7-O8-H20 -58°, 2.7
3: C6-C7-O8-H20 -57°, 4.4

**COCCC(=O)OCc1ccc(F)cc1**

1: C1-O2-C3-C4 -175°; O2-C3-C4-C5 67°; C3-C4-C5-O6 43°; C4-C5-O7-C8 -178°; C5-O7-C8-C9 86°, 0.0
2: C1-O2-C3-C4 -180°; O2-C3-C4-C5 180°; C3-C4-C5-O6 -5°; C4-C5-O7-C8 177°; C5-O7-C8-C9 -84°, 1.1
3: C1-O2-C3-C4 -175°; O2-C3-C4-C5 60°; C3-C4-C5-O6 -137°; C4-C5-O7-C8 178°; C5-O7-C8-C9 -87°, 2.6
4: C1-O2-C3-C4 179°; O2-C3-C4-C5 178°; C3-C4-C5-O6 -76°; C4-C5-O7-C8 -175°; C5-O7-C8-C9 83°, 4.1
5: C1-O2-C3-C4 180°; O2-C3-C4-C5 -180°; C3-C4-C5-O6 2°; C4-C5-O7-C8 180°; C5-O7-C8-C9 -179°, 4.9

**C#C[SiH2]CNC(C)=O**

1: C2-Si3-C4-N5 -48°; Si3-C4-N5-C6 -132°; C4-N5-C6-C7 179°, 0.0
2: C2-Si3-C4-N5 178°; Si3-C4-N5-C6 106°; C4-N5-C6-C7 -179°, 4.1
3: C2-Si3-C4-N5 179°; Si3-C4-N5-C6 -90°; C4-N5-C6-C7 177°, 4.2
4: C2-Si3-C4-N5 -60°; Si3-C4-N5-C6 119°; C4-N5-C6-C7 -175°, 4.6
5: C2-Si3-C4-N5 49°; Si3-C4-N5-C6 165°; C4-N5-C6-C7 -11°, 12.6